Acidities of N#Cc1ccc(C=CS)cc1 (calculated, isolated molecules, 298.15 K, ±2 kJ/mol):

| ion formed | atom | deprotonation enthalpy (kJ/mol) |
| --- | --- | --- |
| N#Cc1ccc(C=C[S-])cc1 | S | 1363 |